# Conformers (computed, gas phase, atoms numbered as in the SMILES, hydrogens last, ±0.1 kcal/mol)

## CC(C)[C@H]1C[C@H](CO)CCC1=O

{"conformer": "1", "shape": "C1-C2-C4-C5 58°; C5-C6-C7-O8 175°; C6-C7-O8-H26 72°", "delta_e_kcal_per_mol": 0.00}
{"conformer": "2", "shape": "C1-C2-C4-C5 57°; C5-C6-C7-O8 -61°; C6-C7-O8-H26 179°", "delta_e_kcal_per_mol": 0.17}
{"conformer": "3", "shape": "C1-C2-C4-C5 169°; C5-C6-C7-O8 56°; C6-C7-O8-H26 64°", "delta_e_kcal_per_mol": 0.58}
{"conformer": "4", "shape": "C1-C2-C4-C5 72°; C5-C6-C7-O8 172°; C6-C7-O8-H26 72°", "delta_e_kcal_per_mol": 1.23}
{"conformer": "5", "shape": "C1-C2-C4-C5 -64°; C5-C6-C7-O8 176°; C6-C7-O8-H26 179°", "delta_e_kcal_per_mol": 1.33}

## CC(C)[C@H]1C[C@@H](CO)CCC1=O

{"conformer": "1", "shape": "C1-C2-C4-C5 -53°; C5-C6-C7-O8 -62°; C6-C7-O8-H26 180°", "delta_e_kcal_per_mol": 0.00}
{"conformer": "2", "shape": "C1-C2-C4-C5 -53°; C5-C6-C7-O8 -176°; C6-C7-O8-H26 -179°", "delta_e_kcal_per_mol": 0.00}
{"conformer": "3", "shape": "C1-C2-C4-C5 -53°; C5-C6-C7-O8 -60°; C6-C7-O8-H26 -68°", "delta_e_kcal_per_mol": 0.29}
{"conformer": "4", "shape": "C1-C2-C4-C5 47°; C5-C6-C7-O8 -60°; C6-C7-O8-H26 -68°", "delta_e_kcal_per_mol": 0.37}
{"conformer": "5", "shape": "C1-C2-C4-C5 46°; C5-C6-C7-O8 -177°; C6-C7-O8-H26 69°", "delta_e_kcal_per_mol": 0.38}

## CC(C)[C@H]1C[C@H](Cl)CCC1=O

{"conformer": "1", "shape": "C1-C2-C4-C5 72°", "delta_e_kcal_per_mol": 0.00}
{"conformer": "2", "shape": "C1-C2-C4-C5 56°", "delta_e_kcal_per_mol": 1.23}
{"conformer": "3", "shape": "C1-C2-C4-C5 71°", "delta_e_kcal_per_mol": 3.37}
{"conformer": "4", "shape": "C1-C2-C4-C5 -55°", "delta_e_kcal_per_mol": 3.63}
{"conformer": "5", "shape": "C1-C2-C4-C5 171°", "delta_e_kcal_per_mol": 3.99}

## CC(C)[C@H]1C[C@@H](Cl)CCC1=O

{"conformer": "1", "shape": "C1-C2-C4-C5 72°", "delta_e_kcal_per_mol": 0.00}
{"conformer": "2", "shape": "C1-C2-C4-C5 168°", "delta_e_kcal_per_mol": 0.12}
{"conformer": "3", "shape": "C1-C2-C4-C5 71°", "delta_e_kcal_per_mol": 2.92}
{"conformer": "4", "shape": "C1-C2-C4-C5 170°", "delta_e_kcal_per_mol": 3.85}
{"conformer": "5", "shape": "C1-C2-C4-C5 -71°", "delta_e_kcal_per_mol": 4.71}

## CC(C)[C@H]1C[C@H](F)CCC1=O

{"conformer": "1", "shape": "C1-C2-C4-C5 71°", "delta_e_kcal_per_mol": 0.00}
{"conformer": "2", "shape": "C1-C2-C4-C5 56°", "delta_e_kcal_per_mol": 1.60}
{"conformer": "3", "shape": "C1-C2-C4-C5 -54°", "delta_e_kcal_per_mol": 2.98}
{"conformer": "4", "shape": "C1-C2-C4-C5 -56°", "delta_e_kcal_per_mol": 3.82}
{"conformer": "5", "shape": "C1-C2-C4-C5 165°", "delta_e_kcal_per_mol": 4.12}

## CC(C)[C@H]1C[C@@H](F)CCC1=O

{"conformer": "1", "shape": "C1-C2-C4-C5 72°", "delta_e_kcal_per_mol": 0.00}
{"conformer": "2", "shape": "C1-C2-C4-C5 -63°", "delta_e_kcal_per_mol": 0.87}
{"conformer": "3", "shape": "C1-C2-C4-C5 -53°", "delta_e_kcal_per_mol": 2.25}
{"conformer": "4", "shape": "C1-C2-C4-C5 165°", "delta_e_kcal_per_mol": 3.43}